# Enthalpies of homolysis (calculated, isolated molecules, 298.15 K, some bonds left out, ±2 kJ/mol)

## CSC(=O)C(=O)B(O)O

bond  radicals formed              enthalpy of homolysis (kJ/mol)
C-S   C[S] + O=[C]C(=O)B(O)O       285.2
C-C   CS[C]=O + O=[C]B(O)O         286.1
C-S   [CH3] + O=C([S])C(=O)B(O)O   329.0
C-B   CSC(=O)[C]=O + O[B]O         396.5
C-H   [CH2]SC(=O)C(=O)B(O)O + [H]  399.0
O-H   CSC(=O)C(=O)B([O])O + [H]    476.1
B-O   CSC(=O)C(=O)[B]O + [OH]      617.9

## CSC(=O)C(=O)C#N

bond  radicals formed            enthalpy of homolysis (kJ/mol)
C-C   CS[C]=O + N#C[C]=O         297.9
C-S   C[S] + N#CC(=O)[C]=O       304.4
C-S   [CH3] + N#CC(=O)C(=O)[S]   331.9
C-H   [CH2]SC(=O)C(=O)C#N + [H]  400.4
C-C   CSC(=O)[C]=O + [C]#N       431.7

## CSC(=O)C(=O)C(=O)O

bond  radicals formed               enthalpy of homolysis (kJ/mol)
C-S   C[S] + O=[C]C(=O)C(=O)O       272.0
C-C   CS[C]=O + O=[C]C(=O)O         287.2
C-C   CSC(=O)[C]=O + O=[C]O         317.2
C-S   [CH3] + O=C(O)C(=O)C(=O)[S]   330.2
C-H   [CH2]SC(=O)C(=O)C(=O)O + [H]  399.9
C-O   CSC(=O)C(=O)[C]=O + [OH]      408.9

## CSC(=O)C(=O)C(C)=O

bond  radicals formed               enthalpy of homolysis (kJ/mol)
C-S   C[S] + CC(=O)C(=O)[C]=O       271.7
C-C   CS[C]=O + CC(=O)[C]=O         279.6
C-C   CSC(=O)[C]=O + C[C]=O         294.8
C-C   CSC(=O)C(=O)[C]=O + [CH3]     321.3
C-S   [CH3] + CC(=O)C(=O)C(=O)[S]   329.1
C-H   [CH2]SC(=O)C(=O)C(C)=O + [H]  399.5
C-H   [CH2]C(=O)C(=O)C(=O)SC + [H]  399.7

## CSC(=O)C(=O)CF

bond  radicals formed           enthalpy of homolysis (kJ/mol)
C-C   CS[C]=O + O=[C]CF         298.7
C-S   C[S] + O=[C]C(=O)CF       308.9
C-S   [CH3] + O=C([S])C(=O)CF   328.1
C-C   CSC(=O)[C]=O + [CH2]F     348.5
C-H   CSC(=O)C(=O)[CH]F + [H]   373.4
C-H   [CH2]SC(=O)C(=O)CF + [H]  399.0
C-F   [CH2]C(=O)C(=O)SC + [F]   420.8

## CSC(=O)C(=O)Cc1ccccc1

bond  radicals formed                  enthalpy of homolysis (kJ/mol)
C-C   CS[C]=O + O=[C]Cc1ccccc1         304.9
C-C   CSC(=O)[C]=O + [CH2]c1ccccc1     310.4
C-S   C[S] + O=[C]C(=O)Cc1ccccc1       311.6
C-S   [CH3] + O=C([S])C(=O)Cc1ccccc1   324.8
C-H   CSC(=O)C(=O)[CH]c1ccccc1 + [H]   342.6
C-H   [CH2]SC(=O)C(=O)Cc1ccccc1 + [H]  398.3
C-C   [CH2]C(=O)C(=O)SC + [c]1ccccc1   400.3
C-H   CSC(=O)C(=O)Cc1c[c]ccc1 + [H]    471.9
C-H   CSC(=O)C(=O)Cc1cc[c]cc1 + [H]    472.6
C-H   CSC(=O)C(=O)Cc1[c]cccc1 + [H]    473.6

## CSC(=O)C(=O)Oc1ccccc1

bond  radicals formed                  enthalpy of homolysis (kJ/mol)
C-O   CSC(=O)[C]=O + [O]c1ccccc1       311.2
C-S   C[S] + O=[C]C(=O)Oc1ccccc1       316.3
C-S   [CH3] + O=C([S])C(=O)Oc1ccccc1   326.0
C-H   [CH2]SC(=O)C(=O)Oc1ccccc1 + [H]  399.0
C-H   CSC(=O)C(=O)Oc1c[c]ccc1 + [H]    473.1
C-H   CSC(=O)C(=O)Oc1cc[c]cc1 + [H]    474.8
C-H   CSC(=O)C(=O)Oc1[c]cccc1 + [H]    475.7

## CSC(=O)C(=O)SC

bond  radicals formed           enthalpy of homolysis (kJ/mol)
C-C   CS[C]=O + CS[C]=O         294.6
C-S   C[S] + CSC(=O)[C]=O       321.0
C-S   [CH3] + CSC(=O)C(=O)[S]   326.7
C-H   [CH2]SC(=O)C(=O)SC + [H]  399.4